**Bond strengths of CN(C=O)CCC(=O)O (computed, gas phase, 298.15 K, machine-learned potential, ±0.5 kcal/mol)**

bond: radicals formed, bond dissociation enthalpy (kcal/mol)
O-H: CN(C=O)CCC([O])=O + [H], 110.2
C-O: CN(C=O)CC[C]=O + [OH], 110.0
C-H: CN(C=O)C[CH]C(=O)O + [H], 96.1
C-H: CN([CH]CC(=O)O)C=O + [H], 95.5
C-H: CN([C]=O)CCC(=O)O + [H], 94.8
C-C: [CH2]CN(C)C=O + O=[C]O, 94.5
C-N: C[N]C=O + [CH2]CC(=O)O, 94.4
C-N: C[N]CCC(=O)O + [CH]=O, 94.3
C-H: [CH2]N(C=O)CCC(=O)O + [H], 94.1
C-N: [CH3] + O=C[N]CCC(=O)O, 94.0
C-C: [CH2]N(C)C=O + [CH2]C(=O)O, 80.2